(CdCl2)3 clusters (from a machine-learned potential, ±0.05 eV), calculated

| isomer | shape | neighbours per atom | relative energy (eV) |
| --- | --- | --- | --- |
| A | long | 2.2 | 0.0 |
| B | compact | 2.7 | 0.2 |
| C | flat | 2.2 | 0.3 |
| D | flattened | 2.2 | 0.5 |
| E | long | 2.2 | 3.2 |
| F | flattened | 2.4 | 3.4 |

Isomer A (Å):
9
Cd3Cl6
Cl      0.182      0.198     -0.599
Cd     -2.527      4.018      2.328
Cl      1.091     -4.073     -0.226
Cl     -3.443      5.997      2.999
Cl     -0.337      2.926      2.686
Cd     -1.122      0.997      1.348
Cl     -3.306      2.110      0.969
Cd      0.215     -2.063      0.402
Cl     -1.090     -1.273      2.344

Neighbours:
Cd: 2 with 3 Cl, 1 with 4 Cl
Cl: 4 with 2 Cd, 2 with 1 Cd

Isomer B (Å):
Cd -0.390 0.681 -1.257
Cl 2.530 1.594 3.656
Cl 1.682 -2.383 2.142
Cl -0.858 0.075 1.224
Cl 2.032 0.095 -0.506
Cd 0.474 -2.057 0.152
Cd 1.603 0.262 2.044
Cl -1.144 2.408 -2.554
Cl -0.732 -1.867 -1.859

Neighbours:
Cd: 3 with 4 Cl
Cl: 2 with 1 Cd, 2 with 2 Cd, 2 with 3 Cd

Isomer C (Å):
9
Cd3Cl6
Cl      0.098     -1.840      0.959
Cl     -4.268     -1.472      1.052
Cd     -2.160     -1.181      0.228
Cl      2.189      0.448     -2.981
Cl      6.564      0.159     -3.058
Cd      4.455     -0.178     -2.255
Cl      3.480     -1.323     -0.308
Cl     -1.170     -0.077     -1.730
Cd      1.153     -0.703     -1.009

Neighbours:
Cd: 2 with 3 Cl, 1 with 4 Cl
Cl: 4 with 2 Cd, 2 with 1 Cd


(KF)3 clusters (±0.05 eV)

| isomer | shape | neighbours per atom | relative energy (eV) |
| --- | --- | --- | --- |
| A | flat | 2.0 | 0.0 |
| B | flat | 2.0 | 0.1 |
| C | long | 2.7 | 0.2 |
| D | long | 2.3 | 1.1 |

Isomer A (Å):
K (-0.28, -3.40, 7.07); F (1.31, -1.87, 7.89); K (-0.96, -0.72, 3.93); F (0.65, 0.69, 4.91); K (1.84, 0.20, 6.89); F (-1.36, -2.74, 5.08)

Neighbours:
F: 3 with 2 K
K: 3 with 2 F

Isomer B (Å):
6
K3F3
F      -1.066     -0.454      1.113
K       3.756      1.356      1.318
F       1.979      0.960     -0.186
F       2.771      0.661      3.318
K      -0.139      0.220     -0.922
K       0.548     -0.062      2.829

Neighbours:
F: 3 with 2 K
K: 3 with 2 F

Isomer C (Å):
F -1.961 0.570 -2.062
K -0.981 -0.098 0.221
F -0.792 2.150 0.887
F -3.551 -0.011 0.290
K -2.764 2.343 -0.379
K -3.873 -0.780 -1.904

Neighbours:
F: 2 with 3 K, 1 with 2 K
K: 2 with 3 F, 1 with 2 F


NaNO3 clusters (±0.5 kcal/mol)

isomer  shape  neighbours per atom  relative energy (kcal/mol)
A       flat   2.0                  0
B       flat   2.0                  43
C       flat   2.4                  54
D       long   2.0                  55
E       long   2.0                  59

Isomer A (Å):
Na 1.177 -0.610 -2.023
N -0.276 1.091 -0.766
O -0.771 0.321 -1.658
O 0.973 0.973 -0.526
O -0.961 1.897 -0.176

Neighbours:
N: 1 with 3 O
Na: 1 with 2 O
O: 2 with 1 N and 1 Na, 1 with 1 N

Isomer B (Å):
O -1.382 -0.077 -1.482
Na -0.400 1.568 -0.585
N -1.189 -1.074 0.612
O -1.604 -1.165 -0.646
O -0.640 -0.025 0.923

Neighbours:
N: 1 with 2 O
Na: 1 with 2 O
O: 1 with 1 Na and 1 O, 1 with 1 N and 1 O, 1 with 1 N and 1 Na

Isomer C (Å):
O (-1.46, -0.32, -1.42); Na (-2.08, -3.23, 0.47); N (-1.49, -1.15, -0.56); O (-0.83, -0.78, 0.56); O (-0.91, -1.82, 1.54)

Neighbours:
N: 1 with 1 Na and 2 O
Na: 1 with 1 N and 2 O
O: 1 with 1 N, 1 with 1 N and 1 Na and 1 O, 1 with 1 Na and 1 O